Computed vibrations of C/C(=C\CCl)S(C)(=O)=O, C5H9ClO2S (gas phase, harmonic):

Vibrational wavenumbers, cm⁻¹: 27, 48, 75, 118, 184, 198, 231, 281, 313, 329, 394, 447, 468, 528, 540, 678, 733, 780, 912, 939, 964, 974, 983, 1068, 1103, 1127, 1179, 1233, 1285, 1350, 1366, 1382, 1425, 1460, 1463, 1485, 1489, 1510, 1710, 3050, 3062, 3107, 3118, 3152, 3166, 3172, 3178, 3189
Zero-point energy: 365 kJ/mol
Entropy at 298.15 K (vibrations below 60 cm^-1 counted as 60): 434.2 J/(mol K)
Rotational constants (GHz): 2.340, 0.581, 0.552